**Bond strengths, computed (gas phase, 298.15 K, machine-learned potential, ±2 kJ/mol)**

**O=C(O)c1cccc(CCBr)c1**

| bond | radicals formed | bond dissociation enthalpy (kJ/mol) |
| --- | --- | --- |
| C-O | O=[C]c1cccc(CCBr)c1 + [OH] | 459 |
| C-C | O=[C]O + BrCCc1c[c]ccc1 | 447 |
| C-C | O=C(O)c1c[c]ccc1 + [CH2]CBr | 423 |
| C-C | [CH2]c1cccc(C(=O)O)c1 + [CH2]Br | 327 |
| C-Br | [CH2]Cc1cccc(C(=O)O)c1 + [Br] | 299 |
| O-H | [O]C(=O)c1cccc(CCBr)c1 + [H] | 459 |
| C-H | O=C(O)c1[c]ccc(CCBr)c1 + [H] | 478 |
| C-H | O=C(O)c1c[c]cc(CCBr)c1 + [H] | 473 |
| C-H | O=C(O)c1cc[c]c(CCBr)c1 + [H] | 472 |
| C-H | O=C(O)c1cccc([CH]CBr)c1 + [H] | 365 |
| C-H | O=C(O)c1cccc(C[CH]Br)c1 + [H] | 415 |
| C-H | O=C(O)c1[c]c(CCBr)ccc1 + [H] | 476 |

**O=C(O)c1cccc(CCC2CC2)c1**

| bond | radicals formed | bond dissociation enthalpy (kJ/mol) |
| --- | --- | --- |
| C-O | O=[C]c1cccc(CCC2CC2)c1 + [OH] | 458 |
| C-C | O=[C]O + [c]1cccc(CCC2CC2)c1 | 447 |
| C-C | O=C(O)c1c[c]ccc1 + [CH2]CC1CC1 | 434 |
| C-C | [CH2]c1cccc(C(=O)O)c1 + [CH2]C1CC1 | 315 |
| C-C | [CH2]Cc1cccc(C(=O)O)c1 + [CH]1CC1 | 415 |
| O-H | [O]C(=O)c1cccc(CCC2CC2)c1 + [H] | 457 |
| C-H | O=C(O)c1[c]ccc(CCC2CC2)c1 + [H] | 477 |
| C-H | O=C(O)c1c[c]cc(CCC2CC2)c1 + [H] | 472 |
| C-H | O=C(O)c1cc[c]c(CCC2CC2)c1 + [H] | 471 |
| C-H | O=C(O)c1cccc([CH]CC2CC2)c1 + [H] | 372 |
| C-H | O=C(O)c1cccc(C[CH]C2CC2)c1 + [H] | 407 |
| C-H | O=C(O)c1cccc(CC[C]2CC2)c1 + [H] | 444 |
| C-H | O=C(O)c1cccc(CCC2[CH]C2)c1 + [H] | 455 |
| C-H | O=C(O)c1[c]c(CCC2CC2)ccc1 + [H] | 476 |

**O=C(O)c1cccc(CCCc2ccccc2)c1**

| bond | radicals formed | bond dissociation enthalpy (kJ/mol) |
| --- | --- | --- |
| C-O | O=[C]c1cccc(CCCc2ccccc2)c1 + [OH] | 458 |
| C-C | O=[C]O + [c]1cccc(CCCc2ccccc2)c1 | 448 |
| C-C | O=C(O)c1c[c]ccc1 + [CH2]CCc1ccccc1 | 437 |
| C-C | [CH2]c1cccc(C(=O)O)c1 + [CH2]Cc1ccccc1 | 332 |
| C-C | [CH2]Cc1cccc(C(=O)O)c1 + [CH2]c1ccccc1 | 330 |
| C-C | [CH2]CCc1cccc(C(=O)O)c1 + [c]1ccccc1 | 434 |
| O-H | [O]C(=O)c1cccc(CCCc2ccccc2)c1 + [H] | 457 |
| C-H | O=C(O)c1[c]ccc(CCCc2ccccc2)c1 + [H] | 477 |
| C-H | O=C(O)c1c[c]cc(CCCc2ccccc2)c1 + [H] | 472 |
| C-H | O=C(O)c1cc[c]c(CCCc2ccccc2)c1 + [H] | 470 |
| C-H | O=C(O)c1cccc([CH]CCc2ccccc2)c1 + [H] | 373 |
| C-H | O=C(O)c1cccc(C[CH]Cc2ccccc2)c1 + [H] | 415 |
| C-H | O=C(O)c1cccc(CC[CH]c2ccccc2)c1 + [H] | 372 |
| C-H | O=C(O)c1cccc(CCCc2[c]cccc2)c1 + [H] | 469 |
| C-H | O=C(O)c1cccc(CCCc2c[c]ccc2)c1 + [H] | 470 |
| C-H | O=C(O)c1cccc(CCCc2cc[c]cc2)c1 + [H] | 472 |
| C-H | O=C(O)c1[c]c(CCCc2ccccc2)ccc1 + [H] | 474 |

**O=C(O)c1cccc(CCCl)c1**

| bond | radicals formed | bond dissociation enthalpy (kJ/mol) |
| --- | --- | --- |
| C-O | O=[C]c1cccc(CCCl)c1 + [OH] | 459 |
| C-C | O=[C]O + ClCCc1c[c]ccc1 | 447 |
| C-C | O=C(O)c1c[c]ccc1 + [CH2]CCl | 431 |
| C-C | [CH2]c1cccc(C(=O)O)c1 + [CH2]Cl | 322 |
| C-Cl | [CH2]Cc1cccc(C(=O)O)c1 + [Cl] | 357 |
| O-H | [O]C(=O)c1cccc(CCCl)c1 + [H] | 459 |
| C-H | O=C(O)c1[c]ccc(CCCl)c1 + [H] | 478 |
| C-H | O=C(O)c1c[c]cc(CCCl)c1 + [H] | 473 |
| C-H | O=C(O)c1cc[c]c(CCCl)c1 + [H] | 472 |
| C-H | O=C(O)c1cccc([CH]CCl)c1 + [H] | 371 |
| C-H | O=C(O)c1cccc(C[CH]Cl)c1 + [H] | 410 |
| C-H | O=C(O)c1[c]c(CCCl)ccc1 + [H] | 476 |

**O=C(O)c1cccc(CCF)c1**

| bond | radicals formed | bond dissociation enthalpy (kJ/mol) |
| --- | --- | --- |
| C-O | O=[C]c1cccc(CCF)c1 + [OH] | 458 |
| C-C | O=[C]O + FCCc1c[c]ccc1 | 447 |
| C-C | O=C(O)c1c[c]ccc1 + [CH2]CF | 435 |
| C-C | [CH2]c1cccc(C(=O)O)c1 + [CH2]F | 335 |
| C-F | [CH2]Cc1cccc(C(=O)O)c1 + [F] | 474 |
| O-H | [O]C(=O)c1cccc(CCF)c1 + [H] | 458 |
| C-H | O=C(O)c1[c]ccc(CCF)c1 + [H] | 477 |
| C-H | O=C(O)c1c[c]cc(CCF)c1 + [H] | 473 |
| C-H | O=C(O)c1cc[c]c(CCF)c1 + [H] | 472 |
| C-H | O=C(O)c1cccc([CH]CF)c1 + [H] | 377 |
| C-H | O=C(O)c1cccc(C[CH]F)c1 + [H] | 418 |
| C-H | O=C(O)c1[c]c(CCF)ccc1 + [H] | 476 |

**O=C(O)c1cccc(CCS)c1**

| bond | radicals formed | bond dissociation enthalpy (kJ/mol) |
| --- | --- | --- |
| C-O | O=[C]c1cccc(CCS)c1 + [OH] | 459 |
| C-C | O=[C]O + SCCc1c[c]ccc1 | 447 |
| C-C | O=C(O)c1c[c]ccc1 + [CH2]CS | 431 |
| C-C | [CH2]c1cccc(C(=O)O)c1 + [CH2]S | 303 |
| C-S | [CH2]Cc1cccc(C(=O)O)c1 + [SH] | 317 |
| O-H | [O]C(=O)c1cccc(CCS)c1 + [H] | 458 |
| C-H | O=C(O)c1[c]ccc(CCS)c1 + [H] | 477 |
| C-H | O=C(O)c1c[c]cc(CCS)c1 + [H] | 473 |
| C-H | O=C(O)c1cc[c]c(CCS)c1 + [H] | 472 |
| C-H | O=C(O)c1cccc([CH]CS)c1 + [H] | 369 |
| C-H | O=C(O)c1cccc(C[CH]S)c1 + [H] | 394 |
| S-H | O=C(O)c1cccc(CC[S])c1 + [H] | 367 |
| C-H | O=C(O)c1[c]c(CCS)ccc1 + [H] | 475 |